Computed bond strengths (gas phase, 298.15 K, from a machine-learned potential, ±0.019 eV)

C#CCS(C)(=O)=O:

| bond | radicals formed | bond dissociation enthalpy (eV) |
| --- | --- | --- |
| C-H | [C]#CCS(C)(=O)=O + [H] (hydrogen atom) | 5.815 |
| C-C | [C]#C + [CH2]S(C)(=O)=O | 5.443 |
| C-H | C#CCS([CH2])(=O)=O + [H] (hydrogen atom) | 4.542 |
| C-H | C#C[CH]S(C)(=O)=O + [H] (hydrogen atom) | 3.967 |
| C-S | C#CC[S](=O)=O + [CH3] (methyl radical) | 3.166 |
| C-S | C#C[CH2] + C[S](=O)=O | 2.536 |

C#CCS(C)=O:

| bond | radicals formed | bond dissociation enthalpy (eV) |
| --- | --- | --- |
| C-H | [C]#CCS(C)=O + [H] (hydrogen atom) | 5.804 |
| C-C | [C]#C + [CH2]S(C)=O | 5.388 |
| C-H | C#CCS([CH2])=O + [H] (hydrogen atom) | 4.410 |
| C-H | C#C[CH]S(C)=O + [H] (hydrogen atom) | 3.919 |
| C-S | C#CC[S]=O + [CH3] (methyl radical) | 2.403 |
| C-S | C#C[CH2] + C[S]=O | 1.836 |